Relaxed molecules, computed positions (Å). Atoms in the order of the SMILES, hydrogens last

CC(=O)c1ccnc([Si](C)(C)C)n1:

atom x y z
C1 1.030 2.828 2.141
C2 -0.249 2.195 2.602
O3 -0.868 2.582 3.570
C4 -0.771 1.023 1.809
C5 -1.945 0.392 2.193
C6 -2.354 -0.675 1.408
N7 -1.665 -1.082 0.340
C8 -0.536 -0.411 0.043
Si9 0.413 -1.018 -1.481
C10 1.919 0.053 -1.703
C11 -0.740 -0.888 -2.940
C12 0.879 -2.797 -1.174
N13 -0.063 0.634 0.745
H14 1.277 3.652 2.803
H15 1.827 2.087 2.133
H16 0.923 3.174 1.114
H17 -2.494 0.729 3.058
H18 -3.259 -1.223 1.637
H19 1.636 1.097 -1.840
H20 2.570 -0.002 -0.831
H21 2.492 -0.262 -2.577
H22 -0.265 -1.269 -3.846
H23 -1.030 0.147 -3.122
H24 -1.645 -1.467 -2.757
H25 1.543 -2.889 -0.314
H26 1.391 -3.220 -2.039
H27 -0.012 -3.393 -0.979

Double bond: C2=O3
Aromatic bonds: C4:C5, C4:N13, C5:C6, C6:N7, N7:C8, C8:N13

Angles: C1–C2–O3 123°, C1–C2–C4 117°, O3–C2–C4 119°, C2–C4–C5 120°, C2–C4–N13 117°, C5–C4–N13 122°, C4–C5–C6 116°, C5–C6–N7 122°, C6–N7–C8 117°, N7–C8–Si9 116°, N7–C8–N13 125°, Si9–C8–N13 120°, C8–Si9–C10 108°, C8–Si9–C11 107°, C8–Si9–C12 107°, C10–Si9–C11 112°, C10–Si9–C12 111°, C11–Si9–C12 110°, C4–N13–C8 117°

C#CC/C=C\COO:

atom x y z
C1 2.664 0.804 -0.404
C2 1.901 0.081 0.190
C3 0.932 -0.762 0.893
C4 -0.259 0.041 1.356
C5 -1.407 0.191 0.694
C6 -1.760 -0.399 -0.643
O7 -0.680 -0.508 -1.553
O8 -0.333 0.847 -1.936
H9 3.359 1.424 -0.915
H10 0.626 -1.566 0.228
H11 1.424 -1.211 1.757
H12 -0.140 0.559 2.298
H13 -2.175 0.805 1.149
H14 -2.106 -1.430 -0.538
H15 -2.559 0.181 -1.105
H16 0.511 0.945 -1.468

Double bond: C4=C5
Triple bond: C1#C2

Angles: C1–C2–C3 178°, C2–C3–C4 111°, C3–C4–C5 126°, C4–C5–C6 127°, C5–C6–O7 115°, C6–O7–O8 106°

C=CCCC(=N)CC(C)=O:

atom x y z
C1 -2.149 -0.323 1.153
C2 -1.032 0.017 1.794
C3 0.253 -0.748 1.728
C4 1.431 0.137 1.295
C5 1.266 0.699 -0.092
N6 1.102 1.933 -0.369
C7 1.281 -0.289 -1.239
C8 -0.126 -0.729 -1.631
C9 -0.970 0.287 -2.345
O10 -0.519 -1.848 -1.384
H11 -3.050 0.267 1.248
H12 -2.187 -1.202 0.521
H13 -1.030 0.910 2.413
H14 0.145 -1.598 1.053
H15 0.488 -1.149 2.717
H16 2.350 -0.452 1.328
H17 1.546 0.966 1.998
H18 1.095 2.487 0.486
H19 1.846 -1.182 -0.979
H20 1.737 0.208 -2.095
H21 -0.871 1.262 -1.871
H22 -2.005 -0.040 -2.365
H23 -0.601 0.387 -3.367

Double bonds: C1=C2, C5=N6, C8=O10

Angles: C1–C2–C3 125°, C2–C3–C4 112°, C3–C4–C5 113°, C4–C5–N6 125°, C4–C5–C7 117°, N6–C5–C7 118°, C5–C7–C8 112°, C7–C8–C9 116°, C7–C8–O10 121°, C9–C8–O10 123°

CC#C/C=C/N(C)CC1CC1:

atom x y z
C1 -1.968 4.049 -3.176
C2 -1.265 3.264 -2.165
C3 -0.678 2.610 -1.334
C4 0.004 1.860 -0.335
C5 0.481 0.621 -0.584
N6 1.227 -0.156 0.268
C7 1.419 0.327 1.616
C8 1.113 -1.595 0.103
C9 -0.129 -2.198 0.707
C10 -0.128 -3.662 1.040
C11 -0.118 -2.640 2.144
H12 -3.025 4.145 -2.933
H13 -1.546 5.050 -3.254
H14 -1.889 3.575 -4.153
H15 0.138 2.323 0.633
H16 0.307 0.174 -1.555
H17 1.895 1.306 1.586
H18 0.477 0.417 2.169
H19 2.072 -0.360 2.149
H20 1.143 -1.802 -0.968
H21 1.994 -2.064 0.548
H22 -1.059 -1.785 0.338
H23 -1.033 -4.224 0.873
H24 0.787 -4.208 0.861
H25 -1.019 -2.509 2.724
H26 0.802 -2.515 2.697

Double bond: C4=C5
Triple bond: C2#C3

Angles: C1–C2–C3 180°, C2–C3–C4 179°, C3–C4–C5 122°, C4–C5–N6 127°, C5–N6–C7 118°, C5–N6–C8 117°, C7–N6–C8 117°, N6–C8–C9 115°, C8–C9–C10 119°, C8–C9–C11 120°, C10–C9–C11 60°, C9–C10–C11 60°, C9–C11–C10 60°

O=C1OC[C@@H](Br)[C@@H]1C(F)F:

atom x y z
O1 0.684 1.679 1.887
C2 0.099 1.090 1.029
O3 -1.246 1.045 0.936
C4 -1.660 0.159 -0.112
C5 -0.452 -0.005 -1.029
Br6 -0.495 1.310 -2.461
C7 0.719 0.274 -0.100
C8 1.337 -0.983 0.470
F9 1.910 -1.702 -0.523
F10 0.368 -1.768 1.019
H11 -1.928 -0.799 0.333
H12 -2.519 0.601 -0.604
H13 -0.413 -0.974 -1.513
H14 1.515 0.851 -0.566
H15 2.083 -0.775 1.234

Double bond: O1=C2

Angles: O1–C2–O3 124°, O1–C2–C7 127°, O3–C2–C7 110°, C2–O3–C4 111°, O3–C4–C5 106°, C4–C5–Br6 111°, C4–C5–C7 103°, Br6–C5–C7 110°, C2–C7–C5 104°, C2–C7–C8 109°, C5–C7–C8 113°, C7–C8–F9 110°, C7–C8–F10 110°, F9–C8–F10 107°

CC(C)NC(=O)NBr:

atom x y z
C1 -0.991 0.885 1.537
C2 0.118 0.645 0.529
C3 0.215 1.764 -0.496
N4 -0.117 -0.641 -0.117
C5 0.888 -1.309 -0.712
O6 2.057 -0.971 -0.696
N7 0.535 -2.444 -1.477
Br8 -0.949 -3.460 -0.952
H9 -1.960 0.935 1.035
H10 -1.025 0.090 2.279
H11 -0.835 1.832 2.050
H12 1.073 0.555 1.045
H13 1.003 1.549 -1.214
H14 -0.729 1.874 -1.029
H15 0.443 2.709 -0.004
H16 -1.061 -0.958 -0.248
H17 1.335 -3.060 -1.529

Double bond: C5=O6

Angles: C1–C2–C3 112°, C1–C2–N4 108°, C3–C2–N4 111°, C2–N4–C5 121°, N4–C5–O6 125°, N4–C5–N7 117°, O6–C5–N7 118°, C5–N7–Br8 119°